Calculated bonds broken and formed (isolated molecules, 298.15 K, bond dissociation enthalpies in kcal/mol, machine-learned potential, ±0.5 kcal/mol)

C=Cc1nc(N)cs1 + F → C=CF + Nc1cscn1
Broken: C-C in C=Cc1nc(N)cs1 117.5, F-H in F 136.3
Formed: C-F in C=CF 124.1, C-H in Nc1cscn1 112.1
ΔH = 253.8 - 236.2 = 17.6 kcal/mol

CC=CC(=O)C[N+](=O)[O-] + CCl → C + CC=CC(=O)C(Cl)[N+](=O)[O-]
Broken: H-C in CC=CC(=O)C[N+](=O)[O-] 95.8, C-Cl in CCl 83.6
Formed: H-C in C 104.7, C-Cl in CC=CC(=O)C(Cl)[N+](=O)[O-] 73.8
ΔH = 179.4 - 178.5 = 0.9 kcal/mol

C#CCCS(C)=O + Br → C#CCCS(=O)CBr + [H][H]
Broken: C-H in C#CCCS(C)=O 101.4, Br-H in Br 87.2
Formed: C-Br in C#CCCS(=O)CBr 68.1, H-H in [H][H] 104.1
ΔH = 188.6 - 172.2 = 16.4 kcal/mol

C#CCNC(=O)CS + C → C#CCNC(=O)C(C)S + [H][H]
Broken: C-H in C#CCNC(=O)CS 90.4, C-H in C 104.7
Formed: C-C in C#CCNC(=O)C(C)S 79.9, H-H in [H][H] 104.1
ΔH = 195.1 - 184.0 = 11.1 kcal/mol

CC(=O)OCSCBr + CCl → CSCBr + CC(=O)OCCl
Broken: S-C in CC(=O)OCSCBr 74.4, C-Cl in CCl 83.6
Formed: S-C in CSCBr 75.7, C-Cl in CC(=O)OCCl 80.9
ΔH = 158.0 - 156.6 = 1.4 kcal/mol

CC#Cc1nnc[nH]1 + CCl → C + ClCC#Cc1nnc[nH]1
Broken: H-C in CC#Cc1nnc[nH]1 89.4, C-Cl in CCl 83.6
Formed: H-C in C 104.7, C-Cl in ClCC#Cc1nnc[nH]1 67.2
ΔH = 173.0 - 171.9 = 1.1 kcal/mol